Conformers (computed, isolated molecules, atoms numbered as in the SMILES, hydrogens last, from a machine-learned potential, ±0.4 kJ/mol)

CN[C@@H]1[C@@H](C)CC[C@H]1N(C(=O)Nc1ccccc1)C(=O)OC:

conformer	shape	energy above the lowest (kJ/mol)
1	C1-N2-C3-C4 44°; C7-C8-N9-C10 56°; C8-N9-C10-O11 -1°; N9-C10-N12-C13 179°; C10-N12-C13-C14 176°; hydrogen bond N12-H···O20 1.75 Å	0.00
2	C1-N2-C3-C4 -172°; C7-C8-N9-C10 -117°; C8-N9-C10-O11 1°; N9-C10-N12-C13 -179°; C10-N12-C13-C14 175°; hydrogen bond N12-H···O20 1.75 Å	1.45
3	C1-N2-C3-C4 64°; C7-C8-N9-C10 -124°; C8-N9-C10-O11 1°; N9-C10-N12-C13 -179°; C10-N12-C13-C14 -180°; hydrogen bond N12-H···O20 1.75 Å	1.50
4	C1-N2-C3-C4 -96°; C7-C8-N9-C10 -128°; C8-N9-C10-O11 130°; N9-C10-N12-C13 172°; C10-N12-C13-C14 -177°; hydrogen bond N12-H···N2 1.99 Å	12.21
5	C1-N2-C3-C4 -71°; C7-C8-N9-C10 -129°; C8-N9-C10-O11 129°; N9-C10-N12-C13 173°; C10-N12-C13-C14 -178°; hydrogen bond N12-H···N2 2.01 Å	13.38

C#Cc1cccc(C(=O)OC[N+](=O)[O-])c1:

conformer	shape	energy above the lowest (kJ/mol)
1	C6-C7-C8-O9 -2°; C7-C8-O10-C11 176°; C8-O10-C11-N12 -79°; O10-C11-N12-O13 -177°	0.00
2	C6-C7-C8-O9 175°; C7-C8-O10-C11 176°; C8-O10-C11-N12 -80°; O10-C11-N12-O13 -176°	0.54

O=C(Br)CC(=O)c1cccs1:

conformer	shape	energy above the lowest (kJ/mol)
1	O1-C2-C4-C5 122°; C2-C4-C5-O6 120°; C4-C5-C7-C8 -4°	0.00
2	O1-C2-C4-C5 -3°; C2-C4-C5-O6 106°; C4-C5-C7-C8 -1°	1.98
3	O1-C2-C4-C5 -103°; C2-C4-C5-O6 14°; C4-C5-C7-C8 2°	2.93
4	O1-C2-C4-C5 5°; C2-C4-C5-O6 -101°; C4-C5-C7-C8 -175°	5.49
5	O1-C2-C4-C5 -131°; C2-C4-C5-O6 -119°; C4-C5-C7-C8 -175°	6.64

C=C(/C=C\C(C)C)CC:

conformer	shape	energy above the lowest (kJ/mol)
1	C1-C2-C3-C4 -50°; C3-C4-C5-C6 -125°; C1-C2-C8-C9 116°	0.00
2	C1-C2-C3-C4 -48°; C3-C4-C5-C6 -127°; C1-C2-C8-C9 -2°	1.38
3	C1-C2-C3-C4 -174°; C3-C4-C5-C6 -130°; C1-C2-C8-C9 -106°	3.41
4	C1-C2-C3-C4 -180°; C3-C4-C5-C6 -105°; C1-C2-C8-C9 -4°	4.25

CC(=O)Oc1ccc(Cl)s1:

conformer	shape	energy above the lowest (kJ/mol)
1	C1-C2-O4-C5 179°; C2-O4-C5-C6 1°	0.00
2	C1-C2-O4-C5 179°; C2-O4-C5-C6 25°	0.33
3	C1-C2-O4-C5 2°; C2-O4-C5-C6 -91°	14.16

CC(C)[C@]12CCC[C@H]1[C@H](NC(=O)c1cccnc1)CO2:

conformer	shape	energy above the lowest (kJ/mol)
1	C1-C2-C4-C5 180°; C8-C9-N10-C11 77°; C9-N10-C11-O12 5°; N10-C11-C13-C14 -161°	0.00
2	C1-C2-C4-C5 64°; C8-C9-N10-C11 165°; C9-N10-C11-O12 2°; N10-C11-C13-C14 161°	1.26
3	C1-C2-C4-C5 -172°; C8-C9-N10-C11 79°; C9-N10-C11-O12 7°; N10-C11-C13-C14 -158°	2.99
4	C1-C2-C4-C5 -173°; C8-C9-N10-C11 167°; C9-N10-C11-O12 -6°; N10-C11-C13-C14 -162°	4.61
5	C1-C2-C4-C5 -61°; C8-C9-N10-C11 159°; C9-N10-C11-O12 2°; N10-C11-C13-C14 -26°	5.23